Relaxed molecules: computed positions (Å); atoms in no particular order

atom x y z
C1 -0.157 -0.003 -0.521
O2 -0.354 4.328 -0.504
C3 -1.398 3.256 1.355
H4 -2.018 2.198 -1.397
O5 0.962 -3.358 0.499
H6 -0.823 2.524 1.920
H7 -1.330 4.234 1.821
F8 3.122 -3.693 0.079
H9 -2.428 2.899 1.348
C10 -1.033 2.102 -0.931
C11 0.863 -2.166 -0.184
H12 -0.275 2.149 -1.719
H13 0.528 0.165 -1.361
F14 1.666 -4.580 -1.221
C15 -0.869 3.332 -0.048
H16 1.556 -2.027 -1.001
N17 -1.014 0.872 -0.170
C18 -0.047 -1.267 0.183
C19 1.898 -4.220 0.040
F20 1.868 -5.290 0.803
H21 -0.717 -1.456 1.009

Bonds of each atom but hydrogen, with their lengths:
C1: H13 1.097, N17 1.274, C18 1.451
O2: C15 1.210
C3: H6 1.089, H7 1.085, H9 1.090, C15 1.501
O5: C11 1.377, C19 1.353
F8: C19 1.333
C10: H4 1.094, H12 1.094, C15 1.523, N17 1.447
C11: O5 1.377, H16 1.080, C18 1.331
F14: C19 1.332
C15: O2 1.210, C3 1.501, C10 1.523
N17: C1 1.274, C10 1.447
C18: C1 1.451, C11 1.331, H21 1.080
C19: O5 1.353, F8 1.333, F14 1.332, F20 1.315
F20: C19 1.315

Double bonds: C1=N17, O2=C15, C11=C18

SMILES: CC(=O)C/N=C/C=C/OC(F)(F)F

Atoms in the order of the SMILES: C3, C15, O2, C10, N17, C1, C18, C11, O5, C19, F20, F8, F14


atom x y z
H1 1.357 -1.690 -2.103
H2 2.437 -0.760 0.622
C3 1.614 -0.844 -0.095
C4 1.064 0.534 -0.387
H5 -3.722 -1.391 2.092
C6 2.109 -1.497 -1.347
O7 0.275 5.336 -1.042
C8 -2.014 -2.530 1.419
H9 -0.833 -0.198 -1.084
H10 1.940 3.822 -0.270
O11 -2.958 -0.546 0.361
H12 2.835 1.557 0.264
C13 0.178 -1.339 1.689
N14 -0.444 4.377 -1.281
C15 -3.256 -1.688 1.147
H16 -2.311 -3.413 1.990
H17 0.875 -0.744 2.270
O18 -1.567 4.449 -1.756
C19 3.387 -1.801 -1.557
C20 1.843 1.665 -0.153
C21 -0.721 1.935 -1.217
O22 0.601 -1.694 0.441
H23 -1.214 -1.460 3.203
H24 -1.594 -2.866 0.473
C25 -0.993 -1.745 2.182
H26 -3.984 -2.262 0.579
H27 3.711 -2.248 -2.486
C28 0.080 3.041 -0.975
C29 -0.217 0.675 -0.921
H30 -2.261 -0.064 0.817
H31 4.141 -1.612 -0.805
H32 -1.713 2.065 -1.621
C33 1.358 2.932 -0.447

Bonds of each atom but hydrogen, with their lengths:
C3: H2 1.095, C4 1.512, C6 1.496, O22 1.427
C4: C3 1.512, C20 1.393, C29 1.395
C6: H1 1.084, C3 1.496, C19 1.330
O7: N14 1.222
C8: C15 1.525, H16 1.093, H24 1.088, C25 1.497
O11: C15 1.418, H30 0.962
C13: H17 1.085, O22 1.365, C25 1.334
N14: O7 1.222, O18 1.221, C28 1.467
C15: H5 1.095, C8 1.525, O11 1.418, H26 1.087
O18: N14 1.221
C19: C6 1.330, H27 1.081, H31 1.082
C20: C4 1.393, H12 1.081, C33 1.388
C21: C28 1.387, C29 1.389, H32 1.079
O22: C3 1.427, C13 1.365
C25: C8 1.497, C13 1.334, H23 1.083
C28: N14 1.467, C21 1.387, C33 1.387
C29: C4 1.395, H9 1.081, C21 1.389
C33: H10 1.078, C20 1.388, C28 1.387

Double bonds: C6=C19, C13=C25, N14=O18
Aromatic bonds: C4:C20, C4:C29, C20:C33, C21:C28, C21:C29, C28:C33

SMILES: C=C[C@H](O/C=C\CCO)c1ccc([N+](=O)[O-])cc1

Atoms in the order of the SMILES: C19, C6, C3, O22, C13, C25, C8, C15, O11, C4, C20, C33, C28, N14, O18, O7, C21, C29


atom x y z
H1 -1.364 -0.884 -0.895
O2 -0.502 2.108 -0.582
C3 0.503 0.283 0.497
C4 0.743 -1.203 0.469
N5 -1.411 0.105 -1.114
H6 1.586 -1.471 1.102
C7 -0.551 0.763 -0.461
H8 0.226 0.597 1.504
H9 1.435 0.797 0.258
F10 -0.372 -1.879 0.953
H11 -1.218 2.344 -1.185
H12 0.924 -1.559 -0.545

Bonds of each atom but hydrogen, with their lengths:
O2: C7 1.351, H11 0.965
C3: C4 1.506, C7 1.503, H8 1.091, H9 1.091
C4: C3 1.506, H6 1.088, F10 1.391, H12 1.090
N5: H1 1.014, C7 1.265
C7: O2 1.351, C3 1.503, N5 1.265
F10: C4 1.391

Double bond: N5=C7

SMILES: N=C(O)CCF

Atoms in the order of the SMILES: N5, C7, O2, C3, C4, F10


atom x y z
C1 -1.815 1.284 -1.429
C2 -0.794 0.872 -0.426
F3 -1.571 0.809 -2.651
H4 0.361 -0.243 -1.751
C5 1.030 -0.373 1.713
H6 2.291 -0.096 -0.082
H7 0.034 -0.134 2.052
F8 -1.878 2.621 -1.526
H9 1.829 -0.089 2.381
H10 2.063 -2.242 1.066
C11 1.282 -0.330 0.229
Cl12 -0.243 -2.653 0.712
C13 1.170 -1.649 0.951
F14 -3.039 0.868 -1.075
H15 -0.964 1.255 0.571
C16 0.243 0.100 -0.732

Bonds of each atom but hydrogen, with their lengths:
C1: C2 1.489, F3 1.334, F8 1.342, F14 1.340
C2: C1 1.489, H15 1.081, C16 1.329
F3: C1 1.334
C5: H7 1.079, H9 1.079, C11 1.506, C13 1.493
F8: C1 1.342
C11: C5 1.506, H6 1.081, C13 1.508, C16 1.479
Cl12: C13 1.750
C13: C5 1.493, H10 1.078, C11 1.508, Cl12 1.750
F14: C1 1.340
C16: C2 1.329, H4 1.082, C11 1.479

Double bond: C2=C16

SMILES: FC(F)(F)/C=C/[C@H]1C[C@H]1Cl

Atoms in the order of the SMILES: F8, C1, F14, F3, C2, C16, C11, C5, C13, Cl12


atom x y z
O1 1.551 0.223 -0.523
H2 0.492 2.354 -0.624
H3 -2.144 1.215 -1.801
N4 -0.503 2.172 -0.657
H5 -1.096 -2.582 2.252
H6 -0.492 -1.087 3.024
C7 2.590 -0.550 -0.866
F8 2.357 -1.846 -0.647
H9 0.450 0.335 -2.280
O10 -1.974 0.456 -1.234
C11 -0.760 0.765 -0.574
F12 3.634 -0.186 -0.145
F13 2.905 -0.429 -2.160
C14 -1.202 -1.506 2.317
H15 -2.211 -1.234 2.613
O16 -0.931 -1.013 0.997
O17 -1.203 1.073 1.783
C18 -0.978 0.310 0.880
C19 0.340 -0.023 -1.257
H20 -0.919 2.634 0.143
H21 0.094 -1.080 -1.243

Bonds of each atom but hydrogen, with their lengths:
O1: C7 1.340, C19 1.437
N4: H2 1.012, C11 1.433, H20 1.013
C7: O1 1.340, F8 1.335, F12 1.320, F13 1.337
F8: C7 1.335
O10: H3 0.963, C11 1.416
C11: N4 1.433, O10 1.416, C18 1.539, C19 1.516
F12: C7 1.320
F13: C7 1.337
C14: H5 1.083, H6 1.086, H15 1.086, O16 1.435
O16: C14 1.435, C18 1.329
O17: C18 1.203
C18: C11 1.539, O16 1.329, O17 1.203
C19: O1 1.437, H9 1.089, C11 1.516, H21 1.085

Double bond: O17=C18

SMILES: COC(=O)[C@](N)(O)COC(F)(F)F

Atoms in the order of the SMILES: C14, O16, C18, O17, C11, N4, O10, C19, O1, C7, F8, F12, F13


atom x y z
H1 1.818 -1.171 -1.457
H2 2.423 -2.158 -3.462
H3 2.758 -3.899 -3.622
H4 -1.553 0.852 1.141
C5 -1.021 3.188 2.503
C6 0.352 -2.639 -1.881
O7 1.026 -3.479 -2.693
C8 0.804 -1.513 -1.303
C9 2.370 -3.129 -2.967
C10 -0.155 2.338 1.614
H11 -1.064 4.204 2.102
H12 0.859 2.697 1.479
H13 -1.068 -1.065 -0.305
C14 0.334 0.423 0.156
C15 -2.384 2.692 2.673
H16 -0.662 -2.981 -1.729
C17 -0.537 1.209 1.003
H18 1.349 0.782 0.015
H19 -4.495 1.912 2.938
C20 -0.051 -0.714 -0.454
H21 -0.554 3.276 3.486
H22 2.956 -3.096 -2.047
C23 -3.506 2.273 2.811

Bonds of each atom but hydrogen, with their lengths:
C5: C10 1.504, H11 1.093, C15 1.460, H21 1.092
C6: O7 1.349, C8 1.344, H16 1.081
O7: C6 1.349, C9 1.416
C8: H1 1.081, C6 1.344, C20 1.446
C9: H2 1.091, H3 1.083, O7 1.416, H22 1.091
C10: C5 1.504, H12 1.084, C17 1.339
C14: C17 1.447, H18 1.086, C20 1.347
C15: C5 1.460, C23 1.206
C17: H4 1.086, C10 1.339, C14 1.447
C20: C8 1.446, H13 1.086, C14 1.347
C23: C15 1.206, H19 1.060

Double bonds: C6=C8, C10=C17, C14=C20
Triple bond: C15#C23

SMILES: C#CC/C=C/C=C/C=C/OC

Atoms in the order of the SMILES: C23, C15, C5, C10, C17, C14, C20, C8, C6, O7, C9